Conformers (calculated, isolated molecules, atoms numbered as in the SMILES, hydrogens last, ±0.1 kcal/mol)

**CO/C(Cc1ccc(OC)cc1)=N\CCN**

| conformer | shape | energy above the lowest (kcal/mol) |
| --- | --- | --- |
| 1 | C1-O2-C3-C4 -10°; O2-C3-C4-C5 -73°; C3-C4-C5-C6 138°; C7-C8-O9-C10 1°; C3-N13-C14-C15 178° | 0.00 |
| 2 | C1-O2-C3-C4 14°; O2-C3-C4-C5 75°; C3-C4-C5-C6 55°; C7-C8-O9-C10 -1°; C3-N13-C14-C15 -102° | 0.26 |
| 3 | C1-O2-C3-C4 10°; O2-C3-C4-C5 72°; C3-C4-C5-C6 -141°; C7-C8-O9-C10 -180°; C3-N13-C14-C15 109° | 0.81 |
| 4 | C1-O2-C3-C4 10°; O2-C3-C4-C5 72°; C3-C4-C5-C6 -139°; C7-C8-O9-C10 0°; C3-N13-C14-C15 179° | 1.29 |
| 5 | C1-O2-C3-C4 8°; O2-C3-C4-C5 72°; C3-C4-C5-C6 42°; C7-C8-O9-C10 2°; C3-N13-C14-C15 86° | 1.44 |

**Nc1ccc(/C=C\[C@@H]2C[C@H]2F)cc1**

| conformer | shape | energy above the lowest (kcal/mol) |
| --- | --- | --- |
| 1 | H14-N1-C2-C3 157°; C4-C5-C6-C7 149°; C6-C7-C8-C9 -169° | 0.00 |
| 2 | H14-N1-C2-C3 -156°; C4-C5-C6-C7 26°; C6-C7-C8-C9 121° | 0.46 |
| 3 | H14-N1-C2-C3 28°; C4-C5-C6-C7 -158°; C6-C7-C8-C9 124° | 0.47 |
| 4 | H14-N1-C2-C3 -156°; C4-C5-C6-C7 -31°; C6-C7-C8-C9 -46° | 0.80 |

**O=C(O)[C@@H]1CS[C@H]1/N=C/c1cnncn1**

| conformer | shape | energy above the lowest (kcal/mol) |
| --- | --- | --- |
| 1 | O1-C2-O3-H16 0°; O1-C2-C4-C5 124°; S6-C7-N8-C9 -120°; N8-C9-C10-C11 -1° | 0.00 |
| 2 | O1-C2-O3-H16 0°; O1-C2-C4-C5 -15°; S6-C7-N8-C9 -118°; N8-C9-C10-C11 -1° | 0.72 |
| 3 | O1-C2-O3-H16 1°; O1-C2-C4-C5 130°; S6-C7-N8-C9 -117°; N8-C9-C10-C11 -2° | 0.86 |
| 4 | O1-C2-O3-H16 0°; O1-C2-C4-C5 132°; S6-C7-N8-C9 -119°; N8-C9-C10-C11 -5° | 0.86 |

**[SiH3][C@H]1C=C[C@@H](C2CC2)C=C1**

| conformer | shape | energy above the lowest (kcal/mol) |
| --- | --- | --- |
| 1 | C4-C5-C6-C7 -82° | 0.00 |
| 2 | C4-C5-C6-C7 83° | 1.12 |

**CC#CCC(=O)OC(=O)C[Si](C)(C)C**

| conformer | shape | energy above the lowest (kcal/mol) |
| --- | --- | --- |
| 1 | C3-C4-C5-O6 -130°; C4-C5-O7-C8 46°; C5-O7-C8-O9 6°; O7-C8-C10-Si11 90°; C8-C10-Si11-C12 -70° | 0.00 |
| 2 | C3-C4-C5-O6 130°; C4-C5-O7-C8 139°; C5-O7-C8-O9 -14°; O7-C8-C10-Si11 79°; C8-C10-Si11-C12 44° | 1.42 |
| 3 | C3-C4-C5-O6 127°; C4-C5-O7-C8 154°; C5-O7-C8-O9 -23°; O7-C8-C10-Si11 94°; C8-C10-Si11-C12 68° | 2.05 |